Geometry (calculated, gas phase, Å, at the energy minimum)

18
C7H8N2O
C 0.517 0.050 1.599
H 2.280 -0.425 0.417
H -2.242 2.175 1.676
H -0.551 2.458 2.367
H 0.469 -0.907 2.119
H 0.716 -1.023 -3.862
H 1.106 0.734 2.210
N 1.109 -1.315 -1.886
H -1.574 -0.026 0.893
O -0.140 -2.100 -0.140
H 1.230 0.759 -0.328
C 0.356 -0.956 -2.842
N -2.043 0.015 -2.533
C 0.621 -1.263 -0.551
C -1.239 1.809 1.841
C -0.984 -0.432 -2.667
C 1.232 -0.157 0.267
C -0.863 0.603 1.417

Structure: C=CCCC(=O)/N=C\C#N

32
C10H16ClF2NO2
H 2.811 -0.988 0.127
O 1.243 0.865 -2.988
H -1.451 0.293 2.294
C 0.821 -1.164 1.009
H -2.288 -1.200 0.372
H 1.055 1.464 1.675
O 3.006 0.814 -1.607
H 1.844 1.464 -3.450
C -1.567 1.086 1.556
H 2.172 1.145 0.535
H -1.738 -0.876 -1.287
N 1.184 1.306 0.685
C -1.182 1.827 -0.799
C -1.099 0.639 0.168
H -1.022 1.966 1.895
H -3.022 0.072 -0.572
H -0.632 -2.500 0.108
C 1.049 -0.446 -1.024
C 1.883 0.468 -1.873
H -2.623 1.354 1.512
C -2.075 -0.421 -0.354
H -0.514 2.628 -0.500
C 0.382 0.181 0.251
C -0.143 -2.332 1.066
H -2.206 2.203 -0.808
C 1.838 -1.404 -0.118
H -0.928 1.525 -1.815
F -1.093 -2.169 2.015
H 0.312 -0.949 -1.643
F 0.534 -3.466 1.383
Cl 1.493 -0.950 2.637
H 1.955 -2.433 -0.449

Structure: CC(C)(C)[C@]1(N)[C@@H](C(=O)O)C[C@]1(Cl)C(F)F

19
C8H8ClNS
H -1.195 0.718 1.676
H 2.115 -2.538 -0.021
H -0.945 -0.161 -1.650
C 0.544 -2.160 1.385
H 1.153 1.988 -0.927
C 1.392 -1.821 0.341
C -0.468 0.009 1.301
C 0.240 1.735 -0.386
C -0.900 1.871 -1.384
C -0.388 -1.252 1.874
H 0.097 2.507 0.366
Cl 0.648 -3.736 2.091
N -1.305 0.728 -1.952
H 1.963 -0.281 -1.031
C 1.299 -0.551 -0.221
H -2.047 0.764 -2.628
S -1.538 3.338 -1.769
C 0.372 0.378 0.248
H -1.036 -1.535 2.690

Structure: NC(=S)Cc1ccc(Cl)cc1

26
C7H11N7O
C 0.972 -2.301 1.670
C -0.532 0.938 1.761
H -1.527 0.601 1.483
O -1.388 1.930 -1.598
C -1.039 -0.149 -2.625
H -2.356 0.920 -3.887
N 0.224 -0.106 2.455
N 0.037 0.450 -0.598
N -1.835 -0.992 -4.463
H 2.017 -2.077 1.817
C 0.341 1.286 0.548
H 0.210 2.317 0.231
H 0.378 -0.501 -0.634
C 0.025 -1.401 1.940
C 1.758 0.986 1.078
H 0.684 -3.286 1.338
N -1.830 0.089 -3.674
C -0.818 0.850 -1.551
N -1.063 -1.859 -3.892
H 1.707 0.976 3.130
H 2.285 0.330 0.386
H 2.349 1.889 1.206
N -0.548 -1.362 -2.737
N 1.587 0.307 2.382
H -1.023 -1.637 1.813
H -0.617 1.801 2.422

Structure: C=CN1C[C@H](NC(=O)c2nnn[nH]2)CN1

31
C11H14N2O4
H -0.576 -1.737 -3.058
H -1.955 -1.199 -2.072
H 0.217 2.714 1.010
O 2.544 2.502 1.408
C 1.007 0.146 -2.192
C -0.364 0.672 0.838
C 0.531 -0.188 1.475
H 1.325 -0.117 -3.208
C -0.871 -1.240 -2.129
H 3.413 2.190 -0.401
O -0.919 -3.638 3.142
C 2.511 2.214 0.228
H -2.413 0.998 0.296
H 1.470 -0.559 -1.492
H 2.480 1.692 -2.192
H -0.488 -1.812 -1.279
C 0.085 -1.369 2.055
H -3.225 -1.106 1.349
N 1.388 1.883 -0.457
H 0.761 -2.045 2.554
O -0.397 0.089 -2.093
O -2.935 -3.176 2.500
C -1.266 -1.670 1.993
H 0.825 2.254 -2.436
N -1.743 -2.922 2.591
C 0.106 1.968 0.222
C 1.448 1.558 -1.869
H 1.577 0.074 1.533
H -0.637 2.314 -0.495
C -2.183 -0.831 1.378
C -1.718 0.342 0.801

Structure: COCCN(C=O)Cc1ccc([N+](=O)[O-])cc1

34
C13H18N2O
C -0.465 -3.024 0.878
H -1.237 2.059 2.357
H -1.551 0.855 1.096
H -1.413 3.876 0.571
N 0.527 1.315 -1.575
C 0.022 2.277 0.614
H 0.622 3.724 2.101
H 0.999 -1.403 -3.456
C -1.471 -2.321 0.216
H -0.353 3.829 -0.847
H 2.091 -2.346 -1.251
H -0.122 0.708 2.121
C -0.907 3.218 -0.136
N -0.721 -3.662 2.094
H 1.615 -3.561 0.835
H -0.096 -4.424 2.298
C 0.821 -3.023 0.332
C 0.412 -0.828 -2.744
C 1.086 -2.339 -0.845
C 1.094 3.069 1.369
H 1.775 2.403 1.900
H 1.434 0.646 0.150
H -1.681 -3.937 2.220
C -0.770 1.420 1.607
C -1.194 -1.635 -0.960
C 0.084 -1.633 -1.512
C 0.727 1.338 -0.322
H -0.506 -0.491 -3.225
H -2.473 -2.307 0.627
O 2.381 0.556 -2.696
H -1.987 -1.088 -1.454
C 1.235 0.385 -2.352
H 1.679 3.682 0.684
H -1.659 2.661 -0.693

Structure: CC(C)(C)/C=N/C(=O)Cc1ccc(N)cc1